Bond lengths and angles of CCO[C@H]1CCC[C@@H]2OCC[C@H]3CON(C(C)C)[C@]312 (calculated, isolated molecules, atoms numbered as in the SMILES, hydrogens last)

bond	length (Å)
C1-C2	1.509
C2-O3	1.415
O3-C4	1.421
C4-C5	1.553
C5-C6	1.535
C6-C7	1.540
C7-C8	1.513
C8-O9	1.413
O9-C10	1.435
C10-C11	1.555
C11-C12	1.514
C12-C13	1.501
C13-O14	1.450
O14-N15	1.478
N15-C16	1.471
C16-C17	1.524
C16-C18	1.528
N15-C19	1.476
C19-C4	1.547
C19-C8	1.533
C19-C12	1.526

angle	value (degrees)
C1-C2-O3	108.1
C2-O3-C4	112.6
O3-C4-C5	110.7
O3-C4-C19	110.0
C5-C4-C19	109.6
C4-C5-C6	114.7
C5-C6-C7	112.1
C6-C7-C8	107.8
C7-C8-O9	114.4
C7-C8-C19	114.0
O9-C8-C19	111.8
C8-O9-C10	109.9
O9-C10-C11	113.7
C10-C11-C12	105.4